## Conformers, calculated (isolated molecules, atoms numbered as in the SMILES, hydrogens last, ±0.1 kcal/mol)

### CO/C=C/C=N/OC

conformer	shape	relative energy (kcal/mol)
1	C1-O2-C3-C4 0°; C3-C4-C5-N6 180°; C5-N6-O7-C8 -180°	0.00
2	C1-O2-C3-C4 174°; C3-C4-C5-N6 180°; C5-N6-O7-C8 179°	2.22
3	C1-O2-C3-C4 0°; C3-C4-C5-N6 0°; C5-N6-O7-C8 -180°	3.18
4	C1-O2-C3-C4 179°; C3-C4-C5-N6 -1°; C5-N6-O7-C8 -180°	4.96

### CO/C=C/C=N\OC

conformer	shape	relative energy (kcal/mol)
1	C1-O2-C3-C4 0°; C3-C4-C5-N6 180°; C5-N6-O7-C8 180°	0.00
2	C1-O2-C3-C4 0°; C3-C4-C5-N6 0°; C5-N6-O7-C8 179°	2.36
3	C1-O2-C3-C4 -174°; C3-C4-C5-N6 -180°; C5-N6-O7-C8 179°	2.55
4	C1-O2-C3-C4 178°; C3-C4-C5-N6 0°; C5-N6-O7-C8 -179°	3.62

### CO/C=C\C=N\OC

conformer	shape	relative energy (kcal/mol)
1	C1-O2-C3-C4 -172°; C3-C4-C5-N6 180°; C5-N6-O7-C8 178°	0.00
2	C1-O2-C3-C4 0°; C3-C4-C5-N6 -180°; C5-N6-O7-C8 180°	2.49
3	C1-O2-C3-C4 179°; C3-C4-C5-N6 0°; C5-N6-O7-C8 180°	3.95
4	C1-O2-C3-C4 -15°; C3-C4-C5-N6 -39°; C5-N6-O7-C8 173°	5.12